**Enthalpies of homolysis, computed (gas phase, 298.15 K, machine-learned potential, ±0.02 eV)**

[N-]=[N+]=NCC(F)(F)F:

bond	radicals formed	enthalpy of homolysis (eV)
C-F	[N-]=[N+]=NC[C](F)F + fluorine atom, [F]	5.491
C-H	[N-]=[N+]=N[CH]C(F)(F)F + hydrogen atom, [H]	4.046
C-C	[CH2]N=[N+]=[N-] + F[C](F)F	3.855
C-N	[N]=[N+]=[N-] + [CH2]C(F)(F)F	3.089

C1=CC(C2CCC2)CO1:

bond	radicals formed	enthalpy of homolysis (eV)
C-H	[C]1=COCC1C1CCC1 + hydrogen atom, [H]	5.136
C-H	[C]1=CC(C2CCC2)CO1 + hydrogen atom, [H]	5.025
C-H	[CH]1CCC1C1C=COC1 + hydrogen atom, [H]	4.333
C-H	[CH]1CC(C2C=COC2)C1 + hydrogen atom, [H]	4.331
C-H	C1=CC([C]2CCC2)CO1 + hydrogen atom, [H]	4.274
C-H	[CH]1OC=CC1C1CCC1 + hydrogen atom, [H]	4.078
C-H	C1=C[C](C2CCC2)CO1 + hydrogen atom, [H]	3.534
C-C	[CH]1C=COC1 + [CH]1CCC1	3.174